Distorted molecules: computed positions (Å), displacements from the relaxed shape (Å), forces (eV/Å, ±0.009) and work on the way back, half of force times distance (eV); atoms in the order of the SMILES, hydrogens last

## C=CC/C=C\CNC(C)=O

Positions:
C1 -0.583 1.008 2.344
C2 0.537 1.548 1.695
C3 0.988 1.989 0.376
C4 -0.377 2.042 -0.556
C5 -0.477 1.237 -1.534
C6 0.166 0.029 -1.700
N7 -0.053 -0.983 -0.697
C8 -0.129 -2.249 -0.988
C9 0.067 -3.276 0.423
O10 0.326 -2.866 -1.897
H11 -0.832 0.897 3.080
H12 -1.607 0.998 1.573
H13 1.261 1.612 2.439
H14 1.416 3.114 0.547
H15 1.562 1.554 -0.115
H16 -0.988 2.972 -0.473
H17 -1.570 1.536 -2.095
H18 0.073 -0.491 -2.626
H19 1.331 0.149 -1.803
H20 -0.111 -0.520 0.186
H21 -1.063 -3.752 0.250
H22 0.749 -3.997 0.388
H23 -0.129 -2.487 1.195

Displacements:
C1 0.058 -0.068 0.175
C2 0.006 -0.016 -0.062
C3 0.163 -0.101 0.000
C4 -0.006 -0.096 -0.030
C5 0.187 0.012 -0.079
C6 -0.010 0.020 0.034
N7 -0.086 -0.014 -0.028
C8 -0.207 0.056 -0.081
C9 0.169 -0.094 0.115
O10 0.095 -0.096 0.127
H11 -0.067 0.181 -0.100
H12 -0.107 -0.039 0.060
H13 -0.101 0.022 -0.013
H14 0.166 0.022 0.070
H15 -0.050 0.081 -0.050
H16 0.072 0.011 -0.102
H17 0.006 0.200 -0.067
H18 0.201 -0.011 0.029
H19 0.105 -0.139 0.047
H20 -0.046 0.118 -0.089
H21 -0.006 -0.054 0.026
H22 0.065 -0.064 0.076
H23 -0.050 0.137 -0.047

Forces:
C1 5.515 5.681 -31.152
C2 -1.697 -2.395 3.832
C3 -12.278 10.120 5.946
C4 3.541 4.483 3.786
C5 -7.136 1.894 -3.272
C6 5.324 -3.798 -1.991
N7 -0.999 3.621 -0.318
C8 4.098 -4.803 5.482
C9 -9.521 5.391 -1.582
O10 -0.647 0.159 -4.144
H11 -6.806 -3.778 25.266
H12 2.740 -0.320 2.057
H13 1.909 0.377 1.122
H14 -1.093 -2.530 -0.585
H15 9.547 -7.499 -6.963
H16 0.424 -1.109 0.129
H17 3.094 -1.491 0.789
H18 -0.916 -0.033 -1.002
H19 -1.604 0.302 0.607
H20 -0.477 -1.063 0.926
H21 2.857 0.541 1.005
H22 3.132 -2.188 -0.202
H23 0.991 -1.562 0.264

Work:
C1 2.759
C2 0.105
C3 1.512
C4 0.283
C5 0.527
C6 0.098
N7 -0.022
C8 0.781
C9 1.149
O10 0.302
H11 1.377
H12 0.079
H13 0.100
H14 0.139
H15 0.368
H16 -0.003
H17 0.166
H18 0.106
H19 0.091
H20 0.093
H21 0.010
H22 -0.164
H23 0.138

Sum of the work: 9.993 eV. Energy above the relaxed shape: 9.750 eV

## O=P(O)(O)Cc1ccco1

Positions:
O1 -0.036 1.895 1.670
P2 0.550 0.570 1.708
O3 -0.194 -0.681 2.237
O4 1.855 0.310 2.623
C5 1.197 -0.112 0.167
C6 0.225 -0.248 -0.848
C7 -0.940 0.701 -1.234
C8 -1.552 -0.101 -2.122
C9 -1.002 -1.212 -2.483
O10 0.166 -1.346 -1.585
H11 -1.106 -0.411 2.154
H12 1.991 0.884 3.356
H13 1.750 -1.083 0.276
H14 2.115 0.700 -0.115
H15 -1.036 1.618 -0.640
H16 -2.527 0.211 -2.634
H17 -0.984 -2.118 -2.916

Displacements:
O1 -0.025 0.075 -0.125
P2 -0.099 0.053 -0.057
O3 0.065 -0.006 -0.062
O4 -0.106 -0.062 -0.015
C5 -0.054 -0.083 -0.001
C6 0.090 -0.101 -0.039
C7 -0.028 0.048 -0.101
C8 0.083 -0.067 0.040
C9 -0.030 -0.018 -0.105
O10 0.055 -0.060 -0.026
H11 0.085 0.051 -0.049
H12 0.070 -0.019 -0.083
H13 0.019 -0.084 -0.018
H14 0.107 0.016 0.047
H15 0.095 0.011 0.045
H16 -0.003 -0.085 0.035
H17 0.146 -0.093 0.124

Forces:
O1 -0.559 0.064 0.184
P2 4.014 -1.196 -0.093
O3 -2.212 -0.161 0.544
O4 -0.129 0.257 -1.209
C5 4.716 1.882 0.378
C6 -4.771 3.163 -2.499
C7 6.186 -2.370 4.189
C8 -6.937 3.125 -3.657
C9 4.848 -1.071 3.412
O10 -0.739 0.533 -0.682
H11 -1.080 -0.720 0.209
H12 0.026 0.768 0.710
H13 -0.604 0.906 0.484
H14 -2.323 -1.974 0.397
H15 -0.611 -0.449 -0.900
H16 1.417 -0.436 0.718
H17 -1.241 -2.323 -2.184

Work:
O1 0.002
P2 0.228
O3 0.088
O4 -0.008
C5 0.206
C6 0.326
C7 0.355
C8 0.466
C9 0.242
O10 0.027
H11 0.069
H12 0.036
H13 0.048
H14 0.131
H15 0.052
H16 -0.029
H17 0.118

Sum of the work: 2.357 eV. Energy above the relaxed shape: 2.642 eV

## FC(F)/C=C/C=C\Br

Positions:
F1 2.477 0.286 -2.511
C2 1.015 0.985 -1.800
F3 0.277 1.467 -2.838
C4 0.252 -0.056 -1.069
C5 -0.027 0.063 0.234
C6 -0.770 -0.937 0.974
C7 -1.084 -0.884 2.272
Br8 -0.611 0.536 3.411
H9 1.309 1.825 -1.173
H10 -0.066 -0.912 -1.650
H11 0.309 0.937 0.777
H12 -1.105 -1.814 0.432
H13 -1.639 -1.658 2.774

Displacements:
F1 0.337 -0.162 -0.164
C2 0.000 0.000 0.000
F3 0.000 0.000 0.000
C4 0.000 0.000 0.000
C5 0.000 0.000 0.000
C6 0.000 0.000 0.000
C7 0.000 0.000 0.000
Br8 0.000 0.000 0.000
H9 0.000 0.000 0.000
H10 0.000 0.000 0.000
H11 0.000 0.000 0.000
H12 0.000 0.000 0.000
H13 0.000 0.000 0.000

Forces:
F1 -3.900 1.861 1.916
C2 0.917 -0.866 -1.385
F3 1.232 -0.671 0.503
C4 0.845 -0.300 -0.802
C5 0.111 0.101 0.175
C6 -0.076 0.015 -0.110
C7 0.052 0.113 0.022
Br8 -0.019 -0.037 -0.025
H9 0.800 -0.235 -0.356
H10 -0.023 0.040 0.021
H11 0.049 -0.006 0.037
H12 0.012 0.013 -0.002
H13 -0.001 -0.028 0.004

Work:
F1 0.965
C2 0.000
F3 0.000
C4 0.000
C5 0.000
C6 0.000
C7 0.000
Br8 0.000
H9 0.000
H10 0.000
H11 0.000
H12 0.000
H13 0.000

Sum of the work: 0.965 eV. Energy above the relaxed shape: 1.434 eV